Relaxed molecules: calculated positions (Å); atoms in the order of the SMILES, hydrogens last

CCN(C=O)CC(C)(C)C:

{"atoms": ["C", "C", "N", "C", "O", "C", "C", "C", "C", "C", "H", "H", "H", "H", "H", "H", "H", "H", "H", "H", "H", "H", "H", "H", "H", "H", "H"],
 "positions": [[2.808, 0.558, 1.487], [1.421, 1.083, 1.147], [0.983, 0.646, -0.173], [1.416, 1.339, -1.252], [2.056, 2.374, -1.205], [0.327, -0.639, -0.331], [-1.21, -0.608, -0.33], [-1.687, -2.053, -0.455], [-1.718, 0.201, -1.52], [-1.751, -0.002, 0.961], [2.828, -0.532, 1.473], [3.107, 0.89, 2.48], [3.532, 0.93, 0.765], [0.69, 0.741, 1.876], [1.423, 2.17, 1.146], [1.124, 0.87, -2.204], [0.676, -1.296, 0.469], [0.659, -1.083, -1.273], [-2.776, -2.094, -0.475], [-1.317, -2.511, -1.373], [-1.342, -2.654, 0.388], [-1.392, 1.241, -1.46], [-2.808, 0.192, -1.542], [-1.359, -0.217, -2.462], [-1.411, -0.561, 1.835], [-1.439, 1.037, 1.072], [-2.841, -0.023, 0.953]]}

Bonds of each atom but hydrogen, with their lengths:
C1: C2 1.522, H11 1.090, H12 1.089, H13 1.088
C2: C1 1.522, N3 1.458, H14 1.088, H15 1.087
N3: C2 1.458, C4 1.354, C6 1.451
C4: N3 1.354, O5 1.218, H16 1.101
O5: C4 1.218
C6: N3 1.451, C7 1.537, H17 1.092, H18 1.093
C7: C6 1.537, C8 1.527, C9 1.526, C10 1.525
C8: C7 1.527, H19 1.090, H20 1.091, H21 1.091
C9: C7 1.526, H22 1.092, H23 1.090, H24 1.091
C10: C7 1.525, H25 1.092, H26 1.090, H27 1.090

Double bond: C4=O5

C=C[C@@H](C)CO:

{"atoms": ["C", "C", "C", "C", "C", "O", "H", "H", "H", "H", "H", "H", "H", "H", "H", "H"],
 "positions": [[0.276, -2.0, -0.916], [0.002, -1.129, 0.056], [-0.31, 0.321, -0.158], [-1.55, 0.738, 0.625], [0.888, 1.166, 0.269], [2.045, 0.902, -0.5], [0.516, -3.031, -0.7], [0.253, -1.701, -1.956], [0.033, -1.461, 1.09], [-0.468, 0.491, -1.225], [-1.403, 0.57, 1.693], [-2.42, 0.162, 0.312], [-1.768, 1.796, 0.477], [1.082, 1.005, 1.336], [0.664, 2.222, 0.126], [2.161, -0.052, -0.526]]}

Bonds of each atom but hydrogen, with their lengths:
C1: C2 1.334, H7 1.080, H8 1.082
C2: C1 1.334, C3 1.499, H9 1.086
C3: C2 1.499, C4 1.525, C5 1.527, H10 1.092
C4: C3 1.525, H11 1.091, H12 1.089, H13 1.090
C5: C3 1.527, O6 1.414, H14 1.096, H15 1.089
O6: C5 1.414, H16 0.961

Double bond: C1=C2

C3 [C@@H]: H10, C4, C5 clockwise seen from C2

CC(=O)Nc1cc(OC(C)=O)no1:

{"atoms": ["C", "C", "O", "N", "C", "C", "C", "O", "C", "C", "O", "N", "O", "H", "H", "H", "H", "H", "H", "H", "H"],
 "positions": [[-4.162, 1.022, -1.068], [-2.83, 0.476, -0.628], [-2.693, -0.617, -0.128], [-1.763, 1.328, -0.824], [-0.464, 1.024, -0.488], [0.149, -0.053, 0.063], [1.503, 0.38, 0.084], [2.634, -0.229, 0.528], [2.612, -1.517, 0.994], [3.995, -1.906, 1.411], [1.632, -2.198, 1.048], [1.689, 1.582, -0.398], [0.407, 2.002, -0.772], [-4.693, 0.238, -1.601], [-4.077, 1.902, -1.701], [-4.74, 1.277, -0.182], [-1.914, 2.227, -1.247], [-0.285, -0.975, 0.385], [4.353, -1.217, 2.174], [3.984, -2.92, 1.792], [4.666, -1.829, 0.557]]}

Bonds of each atom but hydrogen, with their lengths:
C1: C2 1.505, H14 1.087, H15 1.087, H16 1.088
C2: C1 1.505, O3 1.210, N4 1.379
O3: C2 1.210
N4: C2 1.379, C5 1.376, H17 1.005
C5: N4 1.376, C6 1.356, O13 1.340
C6: C5 1.356, C7 1.422, H18 1.069
C7: C6 1.422, O8 1.359, N12 1.308
O8: C7 1.359, C9 1.370
C9: O8 1.370, C10 1.496, O11 1.195
C10: C9 1.496, H19 1.089, H20 1.083, H21 1.089
O11: C9 1.195
N12: C7 1.308, O13 1.400
O13: C5 1.340, N12 1.400

Double bonds: C2=O3, C9=O11
Aromatic bonds: C5:C6, C5:O13, C6:C7, C7:N12, N12:O13